Isomers (calculated, gas phase, 298.15 K, ±1 kJ/mol)

C13H12O2S:

| isomer | relative enthalpy (kJ/mol) |
| --- | --- |
| O[C@H](/C=C/c1cccs1)Oc1ccccc1 | 0.0 |
| O[C@H](/C=C\c1cccs1)Oc1ccccc1 | 7.6 |

C12H13ClO2:

| isomer | relative enthalpy (kJ/mol) |
| --- | --- |
| Cc1ccc(C(=O)/C=C/[C@H](O)CCl)cc1 | 0.0 |
| Cc1ccc(C(=O)/C=C\[C@H](O)CCl)cc1 | 0.6 |

C6H10S:

| isomer | relative enthalpy (kJ/mol) |
| --- | --- |
| SC/C=C/C1CC1 | 0.0 |
| SC/C=C\C1CC1 | 6.3 |